Calculated electron affinities of radicals (isolated molecules, 298.15 K, machine-learned potential, ±0.02 eV)

radical,anion,electron affinity (eV)
CC#CC[C](C#N)CC(=O)O,CC#CC[C-](C#N)CC(=O)O,1.723
CC(=O)C[C](C#N)Cc1ccccc1,CC(=O)C[C-](C#N)Cc1ccccc1,1.891
CC#CCC(C#N)[CH]C(=O)O,CC#CCC(C#N)[CH-]C(=O)O,2.479
[CH2]C(=O)CC(C#N)Cc1ccccc1,[CH2-]C(=O)CC(C#N)Cc1ccccc1,2.503
CC(=O)[CH]C(C#N)Cc1ccccc1,CC(=O)[CH-]C(C#N)Cc1ccccc1,2.506
[CH2]C(=O)CC(C#N)[N+](=O)[O-],[CH2-]C(=O)CC(C#N)[N+](=O)[O-],2.742
CC(=O)[CH]C(C#N)[N+](=O)[O-],CC(=O)[CH-]C(C#N)[N+](=O)[O-],3.184
CC#CCC(C#N)CC([O])=O,CC#CCC(C#N)CC(=O)[O-],4.006